# Computed reaction enthalpies from bond strengths (isolated molecules, 298.15 K, bond dissociation enthalpies in kJ/mol, ±2 kJ/mol)

CCCNCC(C)=O + C (methane) -> CC (ethane) + CCCNCC=O; broken C-C in CCCNCC(C)=O 350.7, C-H in C (methane) 438.0; formed C-C in CC (ethane) 376.5, C-H in CCCNCC=O 370.2; ΔH 788.7 - 746.7 = 42.0 kJ/mol

CCCNCC(N)=O + C (methane) -> CN (methylamine) + CCCNCC=O; broken N-C in CCCNCC(N)=O 418.1, C-H in C (methane) 438.0; formed N-C in CN (methylamine) 352.4, C-H in CCCNCC=O 370.2; ΔH 856.1 - 722.6 = 133.5 kJ/mol